## Bonds broken and formed, calculated (isolated molecules, 298.15 K, bond dissociation enthalpies in kJ/mol, machine-learned potential, ±2 kJ/mol)

N#CC(C=O)CF + O -> OCF + N#CCC=O
Broken: C-C in N#CC(C=O)CF 320, O-H in O 496
Formed: C-O in OCF 432, C-H in N#CCC=O 370
ΔH = 816 - 802 = 14 kJ/mol

N#CC(C=O)COC(F)(F)F + CCl -> CC(C#N)C=O + FC(F)(F)OCCl
Broken: C-C in N#CC(C=O)COC(F)(F)F 314, C-Cl in CCl 350
Formed: C-C in CC(C#N)C=O 327, C-Cl in FC(F)(F)OCCl 343
ΔH = 664 - 670 = -6 kJ/mol

N#CCC(C=O)COC(F)(F)F + CCl -> CC(CC#N)COC(F)(F)F + O=CCl
Broken: C-C in N#CCC(C=O)COC(F)(F)F 349, C-Cl in CCl 350
Formed: C-C in CC(CC#N)COC(F)(F)F 387, C-Cl in O=CCl 347
ΔH = 699 - 734 = -35 kJ/mol